**Tautomers, computed (isolated molecules, 298.15 K, machine-learned potential, ±0.6 kcal/mol)**

{"tautomer_a": "CC(C)(C)C(O)C(=O)OCC#N", "tautomer_b": "CC(C)(C)C(=O)C(O)OCC#N", "delta_h_a_to_b_kcal_per_mol": 11.4, "delta_g_a_to_b_kcal_per_mol": 11.4, "b_at_equilibrium": "<1"}
{"tautomer_a": "CC(C)(C)C(O)C(=O)OCC#N", "tautomer_b": "CC(C)(C)C(O)=C(O)OCC#N", "delta_h_a_to_b_kcal_per_mol": 27.1, "delta_g_a_to_b_kcal_per_mol": 27.3, "b_at_equilibrium": "<1"}
{"tautomer_a": "CC(=O)Nc1ccc2cc(N(C)C)oc2c1", "tautomer_b": "CC(O)=Nc1ccc2cc(N(C)C)oc2c1", "delta_h_a_to_b_kcal_per_mol": 10.2, "delta_g_a_to_b_kcal_per_mol": 10.8, "b_at_equilibrium": "<1"}
{"tautomer_a": "CC(=O)Nc1ccc2cc(N(C)C)oc2c1", "tautomer_b": "C=C(O)Nc1ccc2cc(N(C)C)oc2c1", "delta_h_a_to_b_kcal_per_mol": 24.6, "delta_g_a_to_b_kcal_per_mol": 25.1, "b_at_equilibrium": "<1"}